## Proton affinities, computed (gas phase, 298.15 K, from a machine-learned potential, ±0.5 kcal/mol)

### NCCC(O)CO[N+](=O)[O-]

ion formed,atom,proton affinity (kcal/mol)
[NH3+]CCC(O)CO[N+](=O)[O-],N,223.7

### C#CCCOC(=O)OCN

ion formed,atom,proton affinity (kcal/mol)
C#CCCOC(=O)OC[NH3+],N,213.4
C#CCCOC(=[OH+])OCN,O,207.6

### C=CCCC#CCC(C)=O

ion formed,atom,proton affinity (kcal/mol)
C=CCCC#CCC(C)=[OH+],O,208.0

### CC(C)CNC(=O)C(N)C(C)(C)C

ion formed,atom,proton affinity (kcal/mol)
CC(C)CNC(=O)C([NH3+])C(C)(C)C,N,227.7
CC(C)CNC(=[OH+])C(N)C(C)(C)C,O,226.5

### C#CCN(C)[N+](=O)[O-]

ion formed,atom,proton affinity (kcal/mol)
C#CC[NH+](C)[N+](=O)[O-],N,193.5

### CC(c1cc(C(C)(C)C)ncn1)c1ccnnn1

ion formed,atom,proton affinity (kcal/mol)
CC(c1ccnnn1)c1cc(C(C)(C)C)nc[nH+]1,N,228.4
CC(c1cc(C(C)(C)C)ncn1)c1ccnn[nH+]1,N,224.4
CC(c1cc(C(C)(C)C)[nH+]cn1)c1ccnnn1,N,223.8
CC(c1cc(C(C)(C)C)ncn1)c1ccn[nH+]n1,N,219.7
CC(c1cc(C(C)(C)C)ncn1)c1cc[nH+]nn1,N,216.3